One bond to hydrogen stretched or pressed, computed positions (Å) and forces (eV/Å, ±0.009). Atoms in the order of the SMILES, hydrogens last

| molecule | bond | relaxed length (Å) | length (Å) | force on H, away from its neighbour (eV/Å) | energy above the relaxed shape (eV) |
| --- | --- | --- | --- | --- | --- |
| C#CC[C@H]1O[C@@H]1C(C)(C)C | C3–H12 | 1.091 | 1.200 | -2.636 | 0.161 |
| COC[C@](O)(C#N)COC(C)=O | C1–H13 | 1.094 | 1.314 | -3.781 | 0.512 |
| CN(C)[C@H]1C(=O)NC(=O)[C@@H]1C#N | C4–H19 | 1.089 | 1.307 | -3.961 | 0.531 |
| C/N=C(\CS)COC | C4–H13 | 1.089 | 1.415 | -4.551 | 1.004 |
| CC(=O)O/N=C\C(C)(C)C | C1–H13 | 1.084 | 0.997 | 3.841 | 0.153 |
| COC(=O)c1ccc(C(C)=O)cc1 | C7–H18 | 1.080 | 0.950 | 6.721 | 0.383 |

**C#CC[C@H]1O[C@@H]1C(C)(C)C**

atom x y z Fx Fy Fz
C1 3.878 -0.137 -1.145 0.020 -0.012 0.000
C2 2.866 0.382 -1.543 -0.080 -0.014 -0.073
C3 1.619 1.008 -1.979 -0.904 -1.245 -1.752
C4 0.624 1.079 -0.849 -0.068 -0.062 -0.116
O5 -0.733 1.298 -1.240 0.014 0.005 0.036
C6 -0.376 0.034 -0.659 -0.021 -0.011 -0.012
C7 -1.008 -0.335 0.664 -0.010 -0.005 0.015
C8 -2.483 -0.645 0.404 0.026 0.018 -0.012
C9 -0.897 0.794 1.683 -0.011 0.013 -0.032
C10 -0.297 -1.582 1.186 0.037 0.028 0.011
H11 4.777 -0.596 -0.814 -0.011 0.009 0.004
H12 1.136 0.384 -2.883 1.061 1.377 1.981
H13 1.823 2.013 -2.350 -0.045 -0.064 -0.074
H14 0.937 1.662 0.010 0.026 0.003 -0.014
H15 -0.372 -0.777 -1.386 0.009 0.013 0.009
H16 -2.589 -1.454 -0.320 -0.001 -0.003 0.000
H17 -2.994 0.234 0.011 -0.004 0.004 0.001
H18 -2.975 -0.948 1.328 -0.013 -0.011 0.008
H19 -1.287 1.726 1.272 0.005 -0.006 0.005
H20 -1.474 0.545 2.572 -0.013 -0.011 0.019
H21 0.136 0.952 1.992 0.012 0.004 0.004
H22 0.763 -1.384 1.355 -0.025 -0.009 -0.005
H23 -0.740 -1.901 2.130 -0.002 -0.005 0.009
H24 -0.381 -2.408 0.479 -0.003 -0.013 -0.011

**COC[C@](O)(C#N)COC(C)=O**

atom x y z Fx Fy Fz
C1 2.780 -1.712 -1.898 -0.132 1.590 -2.658
O2 1.678 -1.269 -1.135 0.292 -0.050 -0.330
C3 1.753 0.103 -0.863 -0.006 0.050 0.084
C4 0.607 0.488 0.069 -0.012 -0.012 -0.013
O5 0.807 1.850 0.340 -0.001 0.006 0.006
C6 0.686 -0.312 1.316 0.001 0.000 0.014
N7 0.718 -0.899 2.311 -0.001 0.000 -0.003
C8 -0.731 0.199 -0.633 0.004 -0.016 0.016
O9 -1.812 -0.147 0.242 0.007 0.003 -0.014
C10 -2.271 0.808 1.059 -0.025 -0.032 0.016
C11 -3.386 0.304 1.917 -0.014 0.011 -0.042
O12 -1.810 1.926 1.104 0.010 0.026 0.000
H13 2.835 -1.087 -3.052 -0.112 -1.808 3.319
H14 3.718 -1.549 -1.360 -0.015 0.154 -0.192
H15 2.643 -2.775 -2.070 -0.026 0.107 -0.180
H16 2.694 0.368 -0.372 -0.001 0.000 -0.013
H17 1.659 0.701 -1.776 0.006 -0.029 -0.032
H18 -0.028 2.188 0.698 0.010 -0.006 -0.009
H19 -0.992 1.077 -1.223 -0.002 -0.001 -0.002
H20 -0.617 -0.674 -1.267 -0.004 0.009 -0.005
H21 -2.950 -0.299 2.712 0.006 -0.012 0.014
H22 -4.056 -0.329 1.342 0.010 0.010 0.014
H23 -3.917 1.144 2.350 0.005 -0.001 0.009

**CN(C)[C@H]1C(=O)NC(=O)[C@@H]1C#N**

atom x y z Fx Fy Fz
C1 1.603 -0.580 1.745 0.026 -0.065 0.029
N2 0.286 -0.493 1.125 0.119 0.291 0.045
C3 -0.101 -1.778 0.559 -0.033 -0.031 -0.054
C4 0.195 0.599 0.175 1.598 2.682 1.361
C5 0.830 0.280 -1.186 0.172 0.142 0.129
O6 1.982 0.003 -1.400 -0.038 -0.020 -0.017
N7 -0.175 0.292 -2.139 -0.034 -0.005 0.000
C8 -1.429 0.623 -1.667 -0.027 0.013 -0.022
O9 -2.443 0.645 -2.306 0.044 -0.003 0.027
C10 -1.269 0.942 -0.174 0.036 0.136 0.064
C11 -1.590 2.344 0.074 0.004 -0.100 -0.014
N12 -1.797 3.463 0.275 -0.022 0.064 0.009
H13 2.391 -0.853 1.035 -0.011 0.013 0.005
H14 1.562 -1.332 2.531 -0.002 -0.006 -0.012
H15 1.853 0.377 2.198 -0.012 0.008 -0.008
H16 0.611 -2.144 -0.193 0.006 -0.002 0.001
H17 -0.156 -2.510 1.361 0.005 0.017 0.002
H18 -1.087 -1.715 0.099 -0.006 -0.002 0.009
H19 0.810 1.634 0.683 -1.843 -3.133 -1.575
H20 -0.014 0.051 -3.105 0.011 0.003 0.016
H21 -1.958 0.320 0.397 0.007 -0.003 0.008

**C/N=C(\CS)COC**

atom x y z Fx Fy Fz
C1 -2.063 -0.210 -1.342 -0.018 -0.016 -0.018
N2 -0.615 -0.173 -1.281 -0.044 0.014 0.015
C3 -0.018 0.293 -0.258 0.202 0.007 0.319
C4 -0.654 0.812 1.005 2.433 -0.263 2.778
S5 -0.959 2.602 0.901 0.142 -0.097 0.167
C6 1.490 0.376 -0.298 0.032 0.021 0.025
O7 2.093 -0.232 0.826 0.085 -0.029 -0.050
C8 1.945 -1.637 0.807 0.012 -0.022 0.017
H9 -2.377 -1.243 -1.489 0.003 0.008 0.000
H10 -2.377 0.346 -2.225 0.001 -0.003 0.012
H11 -2.585 0.196 -0.473 -0.010 0.007 0.004
H12 -1.570 0.289 1.262 0.152 -0.032 0.221
H13 0.264 0.663 2.072 -2.943 0.431 -3.445
H14 -1.730 2.558 -0.191 -0.023 -0.036 -0.037
H15 1.834 -0.076 -1.231 0.002 -0.013 0.003
H16 1.791 1.423 -0.268 -0.008 -0.001 0.000
H17 2.375 -2.063 -0.104 -0.008 0.007 0.003
H18 0.894 -1.935 0.864 0.002 0.008 0.004
H19 2.475 -2.025 1.672 -0.013 0.010 -0.019

**CC(=O)O/N=C\C(C)(C)C**

atom x y z Fx Fy Fz
C1 0.669 0.763 -3.567 0.874 0.107 3.519
C2 -0.429 0.076 -2.816 0.037 -0.001 0.126
O3 -1.405 -0.412 -3.307 0.003 0.009 -0.033
O4 -0.319 -0.011 -1.451 -0.004 0.001 -0.015
N5 0.858 0.582 -0.938 -0.015 -0.015 0.019
C6 0.913 0.470 0.333 0.023 0.012 0.009
C7 -0.042 -0.168 1.318 0.000 -0.002 -0.007
C8 0.561 0.008 2.712 0.001 -0.010 0.005
C9 -1.407 0.526 1.272 0.008 0.021 0.010
C10 -0.197 -1.664 1.026 0.004 -0.010 -0.012
H11 1.619 0.265 -3.392 -0.003 0.005 0.062
H12 0.780 1.789 -3.223 0.010 -0.024 0.055
H13 0.430 0.739 -4.535 -0.912 -0.091 -3.730
H14 1.817 0.924 0.727 -0.009 -0.001 -0.009
H15 -0.097 -0.435 3.459 0.009 0.008 -0.002
H16 1.533 -0.482 2.785 -0.008 0.006 -0.002
H17 0.690 1.063 2.956 -0.005 -0.005 -0.002
H18 -2.047 0.099 2.045 -0.008 -0.004 0.003
H19 -1.306 1.594 1.472 -0.003 -0.011 -0.007
H20 -1.890 0.395 0.309 0.004 -0.002 -0.001
H21 -0.666 -1.836 0.061 0.007 0.003 0.007
H22 -0.820 -2.113 1.800 -0.003 -0.004 0.004
H23 0.771 -2.166 1.040 -0.009 0.006 0.001

**COC(=O)c1ccc(C(C)=O)cc1**

atom x y z Fx Fy Fz
C1 3.721 -1.872 2.023 -0.004 0.012 -0.011
O2 2.608 -1.045 1.667 0.008 -0.015 -0.003
C3 1.928 -1.468 0.592 -0.016 0.053 0.018
O4 2.219 -2.459 -0.031 0.009 -0.029 -0.011
C5 0.784 -0.576 0.259 0.007 -0.041 -0.014
C6 -0.008 -0.918 -0.834 0.052 0.052 0.096
C7 -1.087 -0.119 -1.185 3.643 1.655 5.091
C8 -1.381 1.027 -0.446 0.087 0.016 0.096
C9 -2.534 1.920 -0.788 0.012 -0.026 0.008
C10 -3.391 1.566 -1.975 0.019 0.021 0.005
O11 -2.766 2.906 -0.118 -0.009 0.011 -0.005
C12 -0.584 1.363 0.650 -0.056 0.068 0.017
C13 0.493 0.568 1.003 0.023 -0.024 0.000
H14 3.384 -2.880 2.251 -0.003 -0.005 0.004
H15 4.436 -1.912 1.206 0.002 -0.001 0.003
H16 4.160 -1.405 2.897 0.006 -0.003 0.004
H17 0.234 -1.809 -1.395 -0.004 0.001 -0.006
H18 -1.622 -0.361 -1.932 -3.793 -1.694 -5.283
H19 -3.849 0.587 -1.838 0.000 -0.027 0.005
H20 -4.166 2.319 -2.082 -0.001 -0.006 -0.007
H21 -2.790 1.526 -2.883 0.004 -0.006 -0.004
H22 -0.829 2.254 1.211 0.013 -0.017 -0.010
H23 1.111 0.825 1.849 0.003 0.005 0.007